## Bond lengths and angles, calculated (gas phase, atoms numbered as in the SMILES, hydrogens last)

### C#C[C@@H](CC)C(=O)O

{"bond": "C1#C2", "length_angstrom": 1.204}
{"bond": "C2-C3", "length_angstrom": 1.465}
{"bond": "C3-C4", "length_angstrom": 1.529}
{"bond": "C4-C5", "length_angstrom": 1.520}
{"bond": "C3-C6", "length_angstrom": 1.520}
{"bond": "C6=O7", "length_angstrom": 1.200}
{"bond": "C6-O8", "length_angstrom": 1.345}

{"angle": "C1-C2-C3", "value_degrees": 178.3}
{"angle": "C2-C3-C4", "value_degrees": 112.2}
{"angle": "C2-C3-C6", "value_degrees": 108.9}
{"angle": "C4-C3-C6", "value_degrees": 111.1}
{"angle": "C3-C4-C5", "value_degrees": 112.1}
{"angle": "C3-C6-O7", "value_degrees": 125.3}
{"angle": "C3-C6-O8", "value_degrees": 111.4}
{"angle": "O7-C6-O8", "value_degrees": 123.3}

### C[C@@H](Oc1noc([Si](C)(C)C)n1)N(C)c1ncsn1

{"bond": "C1-C2", "length_angstrom": 1.509}
{"bond": "C2-O3", "length_angstrom": 1.446}
{"bond": "O3-C4", "length_angstrom": 1.331}
{"bond": "C4:N5", "length_angstrom": 1.306}
{"bond": "N5:O6", "length_angstrom": 1.405}
{"bond": "O6:C7", "length_angstrom": 1.342}
{"bond": "C7-Si8", "length_angstrom": 1.894}
{"bond": "Si8-C9", "length_angstrom": 1.861}
{"bond": "Si8-C10", "length_angstrom": 1.856}
{"bond": "Si8-C11", "length_angstrom": 1.859}
{"bond": "C7:N12", "length_angstrom": 1.305}
{"bond": "C2-N13", "length_angstrom": 1.439}
{"bond": "N13-C14", "length_angstrom": 1.452}
{"bond": "N13-C15", "length_angstrom": 1.365}
{"bond": "C15:N16", "length_angstrom": 1.377}
{"bond": "N16:C17", "length_angstrom": 1.302}
{"bond": "C17:S18", "length_angstrom": 1.703}
{"bond": "S18:N19", "length_angstrom": 1.649}
{"bond": "N12:C4", "length_angstrom": 1.370}
{"bond": "N19:C15", "length_angstrom": 1.320}

{"angle": "C1-C2-O3", "value_degrees": 104.8}
{"angle": "C1-C2-N13", "value_degrees": 113.0}
{"angle": "O3-C2-N13", "value_degrees": 110.5}
{"angle": "C2-O3-C4", "value_degrees": 116.1}
{"angle": "O3-C4-N5", "value_degrees": 120.3}
{"angle": "O3-C4-N12", "value_degrees": 124.0}
{"angle": "N5-C4-N12", "value_degrees": 115.7}
{"angle": "C4-N5-O6", "value_degrees": 102.1}
{"angle": "N5-O6-C7", "value_degrees": 107.5}
{"angle": "O6-C7-Si8", "value_degrees": 120.1}
{"angle": "O6-C7-N12", "value_degrees": 112.4}
{"angle": "Si8-C7-N12", "value_degrees": 127.5}
{"angle": "C7-Si8-C9", "value_degrees": 107.0}
{"angle": "C7-Si8-C10", "value_degrees": 105.6}

### C=C[C@@H](COC)O/C=C\[Si](C)(C)C

{"bond": "C1=C2", "length_angstrom": 1.331}
{"bond": "C2-C3", "length_angstrom": 1.498}
{"bond": "C3-C4", "length_angstrom": 1.511}
{"bond": "C4-O5", "length_angstrom": 1.404}
{"bond": "O5-C6", "length_angstrom": 1.409}
{"bond": "C3-O7", "length_angstrom": 1.427}
{"bond": "O7-C8", "length_angstrom": 1.364}
{"bond": "C8=C9", "length_angstrom": 1.336}
{"bond": "C9-Si10", "length_angstrom": 1.864}
{"bond": "Si10-C11", "length_angstrom": 1.870}
{"bond": "Si10-C12", "length_angstrom": 1.869}
{"bond": "Si10-C13", "length_angstrom": 1.867}

{"angle": "C1-C2-C3", "value_degrees": 123.4}
{"angle": "C2-C3-C4", "value_degrees": 111.4}
{"angle": "C2-C3-O7", "value_degrees": 110.9}
{"angle": "C4-C3-O7", "value_degrees": 105.9}
{"angle": "C3-C4-O5", "value_degrees": 108.7}
{"angle": "C4-O5-C6", "value_degrees": 111.6}
{"angle": "C3-O7-C8", "value_degrees": 115.5}
{"angle": "O7-C8-C9", "value_degrees": 120.5}
{"angle": "C8-C9-Si10", "value_degrees": 123.1}
{"angle": "C9-Si10-C11", "value_degrees": 107.7}
{"angle": "C9-Si10-C12", "value_degrees": 110.5}
{"angle": "C9-Si10-C13", "value_degrees": 109.6}
{"angle": "C11-Si10-C12", "value_degrees": 109.4}
{"angle": "C11-Si10-C13", "value_degrees": 110.0}

### C[C@@H]1C[C@@H]2CCS[C@@H](C(=O)OCCCO)C[C@@]2(F)NCN1

{"bond": "C1-C2", "length_angstrom": 1.525}
{"bond": "C2-C3", "length_angstrom": 1.529}
{"bond": "C3-C4", "length_angstrom": 1.537}
{"bond": "C4-C5", "length_angstrom": 1.529}
{"bond": "C5-C6", "length_angstrom": 1.548}
{"bond": "C6-S7", "length_angstrom": 1.808}
{"bond": "S7-C8", "length_angstrom": 1.825}
{"bond": "C8-C9", "length_angstrom": 1.518}
{"bond": "C9=O10", "length_angstrom": 1.211}
{"bond": "C9-O11", "length_angstrom": 1.327}
{"bond": "O11-C12", "length_angstrom": 1.447}
{"bond": "C12-C13", "length_angstrom": 1.514}
{"bond": "C13-C14", "length_angstrom": 1.521}
{"bond": "C14-O15", "length_angstrom": 1.419}
{"bond": "C8-C16", "length_angstrom": 1.526}
{"bond": "C16-C17", "length_angstrom": 1.524}
{"bond": "C17-F18", "length_angstrom": 1.440}
{"bond": "C17-N19", "length_angstrom": 1.409}
{"bond": "N19-C20", "length_angstrom": 1.460}
{"bond": "C20-N21", "length_angstrom": 1.447}
{"bond": "N21-C2", "length_angstrom": 1.463}
{"bond": "C17-C4", "length_angstrom": 1.538}

{"angle": "C1-C2-C3", "value_degrees": 110.4}
{"angle": "C1-C2-N21", "value_degrees": 113.6}
{"angle": "C3-C2-N21", "value_degrees": 110.4}
{"angle": "C2-C3-C4", "value_degrees": 114.1}
{"angle": "C3-C4-C5", "value_degrees": 110.9}
{"angle": "C3-C4-C17", "value_degrees": 111.0}
{"angle": "C5-C4-C17", "value_degrees": 112.5}
{"angle": "C4-C5-C6", "value_degrees": 116.5}
{"angle": "C5-C6-S7", "value_degrees": 116.2}
{"angle": "C6-S7-C8", "value_degrees": 98.9}
{"angle": "S7-C8-C9", "value_degrees": 112.1}
{"angle": "S7-C8-C16", "value_degrees": 115.0}
{"angle": "C9-C8-C16", "value_degrees": 111.8}
{"angle": "C8-C9-O10", "value_degrees": 122.5}

### C[C@@H]1C[C@@H]2CCS[C@@H](C(=O)OCCCO)C[C@]2(F)NCN1

{"bond": "C1-C2", "length_angstrom": 1.522}
{"bond": "C2-C3", "length_angstrom": 1.543}
{"bond": "C3-C4", "length_angstrom": 1.538}
{"bond": "C4-C5", "length_angstrom": 1.530}
{"bond": "C5-C6", "length_angstrom": 1.525}
{"bond": "C6-S7", "length_angstrom": 1.811}
{"bond": "S7-C8", "length_angstrom": 1.824}
{"bond": "C8-C9", "length_angstrom": 1.511}
{"bond": "C9=O10", "length_angstrom": 1.212}
{"bond": "C9-O11", "length_angstrom": 1.332}
{"bond": "O11-C12", "length_angstrom": 1.447}
{"bond": "C12-C13", "length_angstrom": 1.513}
{"bond": "C13-C14", "length_angstrom": 1.522}
{"bond": "C14-O15", "length_angstrom": 1.414}
{"bond": "C8-C16", "length_angstrom": 1.522}
{"bond": "C16-C17", "length_angstrom": 1.530}
{"bond": "C17-F18", "length_angstrom": 1.405}
{"bond": "C17-N19", "length_angstrom": 1.437}
{"bond": "N19-C20", "length_angstrom": 1.452}
{"bond": "C20-N21", "length_angstrom": 1.456}
{"bond": "N21-C2", "length_angstrom": 1.462}
{"bond": "C17-C4", "length_angstrom": 1.546}

{"angle": "C1-C2-C3", "value_degrees": 112.7}
{"angle": "C1-C2-N21", "value_degrees": 108.3}
{"angle": "C3-C2-N21", "value_degrees": 112.1}
{"angle": "C2-C3-C4", "value_degrees": 119.1}
{"angle": "C3-C4-C5", "value_degrees": 111.6}
{"angle": "C3-C4-C17", "value_degrees": 112.7}
{"angle": "C5-C4-C17", "value_degrees": 115.5}
{"angle": "C4-C5-C6", "value_degrees": 117.2}
{"angle": "C5-C6-S7", "value_degrees": 113.6}
{"angle": "C6-S7-C8", "value_degrees": 101.6}
{"angle": "S7-C8-C9", "value_degrees": 105.8}
{"angle": "S7-C8-C16", "value_degrees": 116.2}
{"angle": "C9-C8-C16", "value_degrees": 109.7}
{"angle": "C8-C9-O10", "value_degrees": 123.6}